Bond lengths and angles, calculated (gas phase, atoms numbered as in the SMILES, hydrogens last):

CC(C)[C@@H]1CCC[C@H]1[N+](=O)[O-]

| bond | length (Å) |
| --- | --- |
| C1-C2 | 1.525 |
| C2-C3 | 1.524 |
| C2-C4 | 1.527 |
| C4-C5 | 1.535 |
| C5-C6 | 1.524 |
| C6-C7 | 1.527 |
| C7-C8 | 1.538 |
| C8-N9 | 1.500 |
| N9=O10 | 1.223 |
| N9-O11 | 1.222 |
| C8-C4 | 1.547 |
| C1-H12 | 1.089 |
| C1-H13 | 1.092 |
| C1-H14 | 1.090 |
| C2-H15 | 1.097 |
| C3-H16 | 1.092 |
| C3-H17 | 1.089 |
| C3-H18 | 1.090 |
| C4-H19 | 1.094 |
| C5-H20 | 1.095 |
| C5-H21 | 1.088 |
| C6-H22 | 1.090 |
| C6-H23 | 1.088 |
| C7-H24 | 1.091 |
| C7-H25 | 1.088 |
| C8-H26 | 1.085 |

| angle | value (degrees) |
| --- | --- |
| C1-C2-C3 | 110.1 |
| C1-C2-C4 | 111.4 |
| C3-C2-C4 | 110.8 |
| C2-C4-C5 | 115.2 |
| C2-C4-C8 | 113.4 |
| C5-C4-C8 | 103.9 |
| C4-C5-C6 | 103.9 |
| C5-C6-C7 | 102.4 |
| C6-C7-C8 | 104.8 |
| C7-C8-N9 | 109.7 |
| C7-C8-C4 | 106.8 |
| N9-C8-C4 | 110.6 |
| C8-N9-O10 | 117.3 |
| C8-N9-O11 | 117.8 |

COC(=O)/C=C/c1cccc(C(F)(F)F)c1

| bond | length (Å) |
| --- | --- |
| C1-O2 | 1.431 |
| O2-C3 | 1.343 |
| C3=O4 | 1.207 |
| C3-C5 | 1.477 |
| C5=C6 | 1.338 |
| C6-C7 | 1.462 |
| C7:C8 | 1.396 |
| C8:C9 | 1.391 |
| C9:C10 | 1.386 |
| C10:C11 | 1.394 |
| C11-C12 | 1.500 |
| C12-F13 | 1.336 |
| C12-F14 | 1.341 |
| C12-F15 | 1.338 |
| C11:C16 | 1.384 |
| C16:C7 | 1.400 |
| C1-H17 | 1.087 |
| C1-H18 | 1.083 |
| C1-H19 | 1.087 |
| C5-H20 | 1.080 |
| C6-H21 | 1.084 |
| C8-H22 | 1.082 |
| C9-H23 | 1.080 |
| C10-H24 | 1.080 |
| C16-H25 | 1.080 |

| angle | value (degrees) |
| --- | --- |
| C1-O2-C3 | 114.3 |
| O2-C3-O4 | 123.6 |
| O2-C3-C5 | 110.7 |
| O4-C3-C5 | 125.7 |
| C3-C5-C6 | 119.5 |
| C5-C6-C7 | 126.7 |
| C6-C7-C8 | 118.8 |
| C6-C7-C16 | 122.6 |
| C8-C7-C16 | 118.6 |
| C7-C8-C9 | 121.1 |
| C8-C9-C10 | 120.0 |
| C9-C10-C11 | 119.2 |
| C10-C11-C12 | 118.8 |
| C10-C11-C16 | 121.0 |

CP(C)c1nncc2cc(Nc3ncncn3)c(C(N)=O)cc12

| bond | length (Å) |
| --- | --- |
| C1-P2 | 1.842 |
| P2-C3 | 1.825 |
| P2-C4 | 1.842 |
| C4:N5 | 1.313 |
| N5:N6 | 1.372 |
| N6:C7 | 1.305 |
| C7:C8 | 1.423 |
| C8:C9 | 1.404 |
| C9:C10 | 1.384 |
| C10-N11 | 1.388 |
| N11-C12 | 1.359 |
| C12:N13 | 1.336 |
| N13:C14 | 1.332 |
| C14:N15 | 1.327 |
| N15:C16 | 1.339 |
| C16:N17 | 1.319 |
| C10:C18 | 1.435 |
| C18-C19 | 1.498 |
| C19-N20 | 1.355 |
| C19=O21 | 1.224 |
| C18:C22 | 1.378 |
| C22:C23 | 1.407 |
| C23:C4 | 1.431 |
| C23:C8 | 1.400 |
| N17:C12 | 1.347 |
| C1-H24 | 1.090 |
| C1-H25 | 1.090 |
| C1-H26 | 1.089 |
| C3-H27 | 1.088 |
| C3-H28 | 1.087 |
| C3-H29 | 1.090 |
| C7-H30 | 1.083 |
| C9-H31 | 1.077 |
| N11-H32 | 1.016 |
| C14-H33 | 1.082 |
| C16-H34 | 1.082 |
| N20-H35 | 1.002 |
| N20-H36 | 1.004 |
| C22-H37 | 1.081 |

| angle | value (degrees) |
| --- | --- |
| C1-P2-C3 | 99.9 |
| C1-P2-C4 | 98.1 |
| C3-P2-C4 | 100.6 |
| P2-C4-N5 | 117.6 |
| P2-C4-C23 | 119.7 |
| N5-C4-C23 | 122.6 |
| C4-N5-N6 | 120.3 |
| N5-N6-C7 | 119.5 |
| N6-C7-C8 | 124.4 |
| C7-C8-C9 | 122.7 |
| C7-C8-C23 | 115.9 |
| C9-C8-C23 | 121.4 |
| C8-C9-C10 | 120.1 |
| C9-C10-N11 | 123.9 |

O=C(N[C@@H]1CN[C@H]2NCCC[C@@H]2C1)n1cccn1

| bond | length (Å) |
| --- | --- |
| O1=C2 | 1.211 |
| C2-N3 | 1.341 |
| N3-C4 | 1.451 |
| C4-C5 | 1.522 |
| C5-N6 | 1.454 |
| N6-C7 | 1.452 |
| C7-N8 | 1.450 |
| N8-C9 | 1.461 |
| C9-C10 | 1.520 |
| C10-C11 | 1.525 |
| C11-C12 | 1.523 |
| C12-C13 | 1.523 |
| C2-N14 | 1.425 |
| N14:C15 | 1.358 |
| C15:C16 | 1.371 |
| C16:C17 | 1.413 |
| C17:N18 | 1.323 |
| C13-C4 | 1.526 |
| N18:N14 | 1.353 |
| C12-C7 | 1.523 |
| N3-H19 | 1.009 |
| C4-H20 | 1.089 |
| C5-H21 | 1.089 |
| C5-H22 | 1.104 |
| N6-H23 | 1.012 |
| C7-H24 | 1.114 |
| N8-H25 | 1.013 |
| C9-H26 | 1.102 |
| C9-H27 | 1.089 |
| C10-H28 | 1.091 |
| C10-H29 | 1.091 |
| C11-H30 | 1.095 |
| C11-H31 | 1.091 |
| C12-H32 | 1.094 |
| C13-H33 | 1.096 |
| C13-H34 | 1.091 |
| C15-H35 | 1.074 |
| C16-H36 | 1.074 |
| C17-H37 | 1.076 |

| angle | value (degrees) |
| --- | --- |
| O1-C2-N3 | 127.2 |
| O1-C2-N14 | 120.1 |
| N3-C2-N14 | 112.7 |
| C2-N3-C4 | 121.3 |
| N3-C4-C5 | 108.8 |
| N3-C4-C13 | 111.8 |
| C5-C4-C13 | 110.5 |
| C4-C5-N6 | 109.1 |
| C5-N6-C7 | 111.6 |
| N6-C7-N8 | 109.6 |
| N6-C7-C12 | 108.8 |
| N8-C7-C12 | 109.7 |
| C7-N8-C9 | 111.2 |
| N8-C9-C10 | 109.5 |

C=C[C@@H](CF)C(=O)O

| bond | length (Å) |
| --- | --- |
| C1=C2 | 1.331 |
| C2-C3 | 1.504 |
| C3-C4 | 1.518 |
| C4-F5 | 1.385 |
| C3-C6 | 1.514 |
| C6=O7 | 1.200 |
| C6-O8 | 1.350 |
| C1-H9 | 1.082 |
| C1-H10 | 1.080 |
| C2-H11 | 1.084 |
| C3-H12 | 1.088 |
| C4-H13 | 1.088 |
| C4-H14 | 1.089 |
| O8-H15 | 0.965 |

| angle | value (degrees) |
| --- | --- |
| C1-C2-C3 | 123.4 |
| C2-C3-C4 | 109.7 |
| C2-C3-C6 | 110.0 |
| C4-C3-C6 | 110.9 |
| C3-C4-F5 | 109.7 |
| C3-C6-O7 | 125.2 |
| C3-C6-O8 | 111.7 |
| O7-C6-O8 | 123.1 |